Calculated vibrations of C(=N/c1cccc2cccnc12)/[C@H]1CCOCO1, C14H14N2O2 (gas phase, harmonic)

Vibrational wavenumbers, cm⁻¹: 21, 44, 55, 102, 109, 154, 172, 248, 268, 283, 358, 392, 411, 440, 449, 471, 491, 500, 508, 550, 566, 610, 634, 670, 689, 712, 767, 808, 820, 842, 863, 881, 906, 915, 921, 959, 966, 985, 998, 1009, 1045, 1060, 1070, 1087, 1092, 1110, 1123, 1149, 1183, 1187, 1216, 1227, 1242, 1261, 1264, 1278, 1307, 1336, 1341, 1360, 1392, 1398, 1401, 1410, 1428, 1441, 1457, 1478, 1498, 1507, 1521, 1538, 1615, 1637, 1656, 1734, 2954, 2988, 3007, 3055, 3116, 3120, 3123, 3153, 3157, 3181, 3182, 3194, 3206, 3209
Zero-point energy: 683 kJ/mol
Entropy at 298.15 K (vibrations below 60 cm^-1 counted as 60): 496.9 J/(mol K)
Rotational constants (GHz): 0.700, 0.300, 0.253